## Geometry and vibrations, computed (gas phase, Å, at the energy minimum)

### C#Cc1cnccc1OCc1ccccc1C(=O)OCP(C)C, C18H18NO3P

41
C18H18NO3P
H 2.642 -2.072 1.313
C -3.497 -0.292 -3.882
O 2.905 0.259 1.338
H 0.595 1.524 1.913
H 1.534 1.521 4.939
H 1.840 0.248 3.741
C -4.633 0.054 -1.734
C 2.250 1.141 4.213
C -0.091 -2.190 -1.394
H 1.053 3.097 1.222
C -3.509 0.443 0.193
H 3.796 2.079 0.891
H -5.580 -0.077 -2.241
P 2.604 2.459 2.984
C 0.543 -0.978 -1.126
H -3.552 0.625 1.259
C 0.127 0.256 -1.898
H -3.592 -0.716 -6.108
O -1.122 0.074 -2.557
C 0.975 2.521 2.142
C 1.544 -0.952 -0.140
H 1.508 -4.212 0.808
C -2.237 0.147 -1.808
C 0.254 -3.348 -0.709
C -2.272 0.381 -0.437
H 0.838 0.463 -2.694
C 3.568 1.467 1.760
H 0.265 3.019 2.802
C -3.550 -0.520 -5.066
H 3.163 0.881 4.747
H -0.251 -4.275 -0.941
C 1.875 -2.117 0.555
N -4.682 0.287 -0.423
H -1.372 0.502 0.145
O 2.288 1.275 -0.574
H 0.091 1.138 -1.263
C 1.238 -3.315 0.271
H 4.495 1.146 2.231
C -3.457 -0.030 -2.481
H -0.864 -2.222 -2.149
C 2.270 0.310 0.155

Frequencies (harmonic, cm-1): 10, 20, 28, 43, 44, 56, 93, 101, 120, 129, 145, 186, 195, 202, 217, 228, 234, 250, 274, 292, 319, 344, 361, 384, 418, 431, 458, 481, 481, 498, 550, 572, 592, 596, 623, 651, 662, 664, 681, 709, 724, 731, 749, 762, 766, 768, 810, 816, 826, 834, 844, 862, 901, 917, 947, 959, 969, 983, 989, 991, 1014, 1038, 1061, 1071, 1086, 1107, 1160, 1182, 1197, 1218, 1219, 1268, 1279, 1285, 1298, 1302, 1316, 1320, 1324, 1331, 1342, 1356, 1402, 1436, 1455, 1461, 1472, 1479, 1482, 1484, 1494, 1525, 1530, 1610, 1624, 1630, 1650, 1762, 2169, 3025, 3033, 3076, 3089, 3111, 3124, 3127, 3136, 3138, 3142, 3174, 3182, 3189, 3203, 3211, 3222, 3223, 3465
Zero-point energy: 842.1 kJ/mol
Entropy at 298.15 K (vibrations below 60 cm^-1 counted as 60): 652.9 J/(mol K)
Rotational constants (GHz): 0.390, 0.135, 0.120

### C#Cc1cncnc1CO[C@@H](C)C=C, C11H12N2O

26
C11H12N2O
H 2.896 0.214 3.105
C 2.132 -2.888 1.581
H -0.885 -1.898 0.961
H 2.496 -3.875 1.442
H -1.843 -0.482 0.456
H -3.599 1.375 -2.006
C 1.714 -1.765 1.725
C 1.229 -0.437 1.909
H 0.502 0.667 -3.469
C -2.575 1.278 -1.676
C 0.011 -0.000 1.368
C -0.395 0.067 -1.612
N -0.419 1.248 1.566
C -0.840 -0.906 0.517
H -0.079 0.960 -1.064
H 0.221 -1.074 -3.320
C -1.819 0.245 -2.043
H -2.181 2.050 -1.028
C 1.952 0.493 2.655
C 0.530 -0.178 -2.784
O -0.270 -1.083 -0.766
H 0.005 3.059 2.445
H -2.224 -0.538 -2.676
H 1.550 -0.320 -2.432
C 0.361 2.049 2.293
N 1.530 1.740 2.852

Frequencies (harmonic, cm-1): 18, 36, 62, 82, 117, 125, 173, 216, 229, 274, 318, 343, 352, 375, 436, 470, 511, 535, 546, 580, 638, 644, 668, 700, 748, 812, 839, 895, 905, 950, 956, 990, 1006, 1012, 1020, 1079, 1114, 1143, 1164, 1191, 1209, 1214, 1276, 1289, 1314, 1329, 1348, 1378, 1400, 1415, 1430, 1465, 1481, 1493, 1495, 1505, 1587, 1614, 1692, 2170, 3023, 3046, 3054, 3119, 3128, 3135, 3140, 3152, 3184, 3194, 3235, 3461
Zero-point energy: 545.8 kJ/mol
Entropy at 298.15 K (vibrations below 60 cm^-1 counted as 60): 488.0 J/(mol K)
Rotational constants (GHz): 0.996, 0.521, 0.397

### C#Cc1cncnn1, C5H3N3

11
C5H3N3
C 0.603 1.535 0.743
H -1.728 0.169 0.911
N -1.293 -1.415 -0.343
N 0.882 -1.380 -1.325
C 0.839 2.567 1.318
C -0.987 -0.285 0.267
H 1.066 3.477 1.816
C -0.321 -1.907 -1.120
H -0.520 -2.831 -1.642
C 0.269 0.312 0.084
N 1.190 -0.243 -0.709

Frequencies (harmonic, cm-1): 129, 149, 295, 377, 506, 524, 552, 642, 662, 678, 778, 822, 935, 1002, 1036, 1073, 1135, 1206, 1280, 1397, 1434, 1535, 1603, 2178, 3188, 3215, 3460
Zero-point energy: 190.2 kJ/mol
Entropy at 298.15 K (vibrations below 60 cm^-1 counted as 60): 332.4 J/(mol K)
Rotational constants (GHz): 6.202, 1.634, 1.293

### C#Cc1cnnc(C(F)F)c1, C7H4F2N2

15
C7H4F2N2
N -1.383 0.979 -1.443
C 0.730 0.798 -0.293
N -1.836 -0.098 -0.796
H 0.152 2.283 -1.756
F -0.899 -3.009 0.500
H 4.123 2.160 0.231
H 0.856 -0.856 1.089
C -1.045 -0.713 0.072
F -1.661 -1.728 2.088
C 3.148 1.768 0.081
C -0.154 1.408 -1.201
C 0.256 -0.315 0.372
H -2.672 -2.087 0.400
C -1.656 -1.908 0.742
C 2.041 1.319 -0.086

Frequencies (harmonic, cm-1): 25, 104, 110, 154, 209, 310, 329, 363, 470, 504, 516, 575, 646, 664, 672, 694, 764, 772, 929, 959, 970, 1028, 1089, 1098, 1145, 1182, 1222, 1305, 1367, 1383, 1439, 1461, 1578, 1638, 2174, 3142, 3203, 3216, 3458
Zero-point energy: 256.4 kJ/mol
Entropy at 298.15 K (vibrations below 60 cm^-1 counted as 60): 401.8 J/(mol K)
Rotational constants (GHz): 1.966, 0.723, 0.584

### C#Cc1cnnc2c1C[C@@H](OCC)CCC2, C13H16N2O

32
C13H16N2O
C 0.866 -0.671 -2.502
H 0.423 -2.362 0.280
H -1.860 0.443 1.209
C 0.229 0.304 2.896
C -0.961 -1.065 -0.732
C -0.510 0.228 3.847
H -0.165 -2.509 -2.080
H 2.160 -1.980 -1.376
H 2.261 2.020 2.720
H -1.159 0.159 4.685
N 3.056 1.556 0.900
O -1.298 0.306 -0.782
C 2.163 1.378 1.856
H -3.141 2.538 0.841
H -3.174 0.172 0.054
C -2.228 0.703 0.212
H 2.992 -0.616 -2.115
C -2.419 2.195 0.102
H -1.165 -1.274 -2.830
H -1.474 2.709 0.274
H -1.875 -1.655 -0.585
C 1.131 0.427 1.794
H -2.781 2.462 -0.889
H 0.648 0.397 -2.542
H 1.128 -0.979 -3.515
C -0.383 -1.437 -2.087
N 2.997 0.789 -0.192
C 2.040 -0.129 -0.321
C 2.080 -0.911 -1.601
H -0.607 -1.460 1.372
C -0.026 -1.381 0.454
C 1.050 -0.357 0.652

Frequencies (harmonic, cm-1): 33, 36, 95, 103, 116, 134, 167, 199, 240, 249, 261, 301, 319, 371, 398, 419, 443, 459, 487, 536, 546, 570, 620, 640, 655, 664, 717, 802, 804, 825, 847, 858, 874, 921, 932, 940, 977, 998, 1015, 1052, 1085, 1099, 1121, 1141, 1158, 1184, 1192, 1216, 1226, 1236, 1260, 1288, 1290, 1311, 1335, 1346, 1372, 1388, 1396, 1405, 1408, 1410, 1446, 1463, 1480, 1482, 1491, 1497, 1499, 1508, 1537, 1585, 1608, 2164, 2980, 2992, 3021, 3029, 3043, 3048, 3049, 3049, 3082, 3098, 3106, 3114, 3129, 3134, 3195, 3458
Zero-point energy: 704.5 kJ/mol
Entropy at 298.15 K (vibrations below 60 cm^-1 counted as 60): 502.1 J/(mol K)
Rotational constants (GHz): 0.606, 0.575, 0.380